Isomers, calculated (isolated molecules, 298.15 K):

**C10H14F3N5O3 (±0.9 kcal/mol)**

{"isomer": "O=C(Nc1nnn[nH]1)[C@@]1(OC(F)(F)F)CCC[C@@H]1CCO", "relative_enthalpy_kcal_per_mol": 0.0}
{"isomer": "N#C[C@@]12CCC[C@](O)(C=O)[C@@H]1N[C@@](NN)(OC(F)(F)F)N2", "relative_enthalpy_kcal_per_mol": 10.9}

**C18H19N3OSi (±0.3 kcal/mol)**

{"isomer": "C[Si](C)(C)c1c(O)cccc1/N=C/c1ncc2ccccc2n1", "relative_enthalpy_kcal_per_mol": 0.0}
{"isomer": "C[Si](C)(C)c1c(O)cccc1/N=C\\c1ncc2ccccc2n1", "relative_enthalpy_kcal_per_mol": 3.1}

**C4H10BrNO2 (±0.4 kcal/mol)**

{"isomer": "N[C@@](O)(Br)CCCO", "relative_enthalpy_kcal_per_mol": 0.0}
{"isomer": "CN(C)C(O)(O)CBr", "relative_enthalpy_kcal_per_mol": 12.1}
{"isomer": "CN(C)CC(O)(O)Br", "relative_enthalpy_kcal_per_mol": 13.8}

**C8H13O3P (±0.2 kcal/mol)**

{"isomer": "CP(C)COC(=O)/C=C/[C@@H]1CO1", "relative_enthalpy_kcal_per_mol": 0.0}
{"isomer": "CP(C)COC(=O)/C=C\\[C@@H]1CO1", "relative_enthalpy_kcal_per_mol": 1.4}

**C10H16O3 (±0.2 kcal/mol)**

{"isomer": "C=C[C@@H](CC(=O)O)C[C@H](C=C)OC", "relative_enthalpy_kcal_per_mol": 0.0}
{"isomer": "C=C[C@@H](CC(=O)O)C[C@@H](C=C)OC", "relative_enthalpy_kcal_per_mol": 0.9}

**C6H9F2N3O (±0.5 kcal/mol)**

{"isomer": "N#CCCNC(=O)[C@@H](N)C(F)F", "relative_enthalpy_kcal_per_mol": 0.0}
{"isomer": "CC(=O)N[C@@](N)(C#N)CC(F)F", "relative_enthalpy_kcal_per_mol": 3.2}
{"isomer": "CC(=O)NC[C@@](N)(C#N)C(F)F", "relative_enthalpy_kcal_per_mol": 3.8}
{"isomer": "CC(F)(F)n1ncc(CCO)n1", "relative_enthalpy_kcal_per_mol": 25.3}
{"isomer": "CN(CCC(F)F)c1ncno1", "relative_enthalpy_kcal_per_mol": 35.2}
{"isomer": "CC(C)Oc1cn(C(F)F)nn1", "relative_enthalpy_kcal_per_mol": 39.3}